# Conformers (calculated, isolated molecules, atoms numbered as in the SMILES, hydrogens last, ±0.004 eV)

## N#Cc1ccc(CC(=N)c2ccc(Cl)cc2)cc1

conformer: shape | energy above the lowest (eV)
- 1: C5-C6-C7-C8 146°; C6-C7-C8-N9 111°; C7-C8-C10-C11 177° | 0.000
- 2: C5-C6-C7-C8 -36°; C6-C7-C8-N9 108°; C7-C8-C10-C11 -176° | 0.001
- 3: C5-C6-C7-C8 -142°; C6-C7-C8-N9 -112°; C7-C8-C10-C11 7° | 0.001
- 4: C5-C6-C7-C8 108°; C6-C7-C8-N9 107°; C7-C8-C10-C11 -45° | 0.020
- 5: C5-C6-C7-C8 120°; C6-C7-C8-N9 116°; C7-C8-C10-C11 -38° | 0.020

## C=C(CCO)CO/C=C/SC

- 1: C1-C2-C3-C4 -127°; C2-C3-C4-O5 58°; C3-C4-O5-H18 -71°; C1-C2-C6-O7 101°; C2-C6-O7-C8 178° | 0.000
- 2: C1-C2-C3-C4 103°; C2-C3-C4-O5 -63°; C3-C4-O5-H18 49°; C1-C2-C6-O7 128°; C2-C6-O7-C8 177° | 0.023
- 3: C1-C2-C3-C4 130°; C2-C3-C4-O5 -58°; C3-C4-O5-H18 -178°; C1-C2-C6-O7 130°; C2-C6-O7-C8 175° | 0.056
- 4: C1-C2-C3-C4 128°; C2-C3-C4-O5 -57°; C3-C4-O5-H18 72°; C1-C2-C6-O7 -104°; C2-C6-O7-C8 -174° | 0.075
- 5: C1-C2-C3-C4 -108°; C2-C3-C4-O5 -74°; C3-C4-O5-H18 65°; C1-C2-C6-O7 105°; C2-C6-O7-C8 180° | 0.079

## C=C(CCO)CO/C=C\SC

- 1: C1-C2-C3-C4 -124°; C2-C3-C4-O5 -78°; C3-C4-O5-H18 92°; C1-C2-C6-O7 109°; C2-C6-O7-C8 -67° | 0.000
- 2: C1-C2-C3-C4 116°; C2-C3-C4-O5 64°; C3-C4-O5-H18 52°; C1-C2-C6-O7 136°; C2-C6-O7-C8 167° | 0.002
- 3: C1-C2-C3-C4 121°; C2-C3-C4-O5 65°; C3-C4-O5-H18 44°; C1-C2-C6-O7 139°; C2-C6-O7-C8 -63° | 0.013
- 4: C1-C2-C3-C4 -118°; C2-C3-C4-O5 -64°; C3-C4-O5-H18 -55°; C1-C2-C6-O7 -135°; C2-C6-O7-C8 -165° | 0.024
- 5: C1-C2-C3-C4 89°; C2-C3-C4-O5 62°; C3-C4-O5-H18 -178°; C1-C2-C6-O7 -7°; C2-C6-O7-C8 -80° | 0.102